**Electron affinities of radicals (computed, gas phase, 298.15 K, from a machine-learned potential, ±1.9 kJ/mol)**

radical: anion | electron affinity (kJ/mol)
CC1[CH]C(=O)N(Br)C1: CC1[CH-]C(=O)N(Br)C1 | 198
CCCCC[CH]C#N: CCCCC[CH-]C#N | 140
[O]CC(O)CO: [O-]CC(O)CO | 272
[O]C(CO)CO: [O-]C(CO)CO | 254
[CH2]C(=O)OCC=CC=C: C=CC=CCOC([CH2-])=O | 180
CC(C)[CH]C(=O)C(=O)O: CC(C)[CH-]C(=O)C(=O)O | 269
[NH]c1ccc(N)s1: [NH-]c1ccc(N)s1 | 110
CC([O])CN(C)C: CC([O-])CN(C)C | 184
[NH]Cc1csc(C=O)n1: [NH-]Cc1csc(C=O)n1 | 129
[CH2]C(=O)NCSCC#N: [CH2-]C(=O)NCSCC#N | 202
CC(=O)[N]CSCC#N: CC(=O)[N-]CSCC#N | 326
CC(=O)NCS[CH]C#N: CC(=O)NCS[CH-]C#N | 209
[CH2]C(=O)OC=CCF: [CH2-]C(=O)OC=CCF | 229